Bonds broken and formed, calculated (isolated molecules, 298.15 K, bond dissociation enthalpies in kJ/mol, machine-learned potential, ±1.9 kJ/mol)

CC#CC(C)(O)C#N + [H][H] -> CC(O)C#N + C#CC
Broken: C-C in CC#CC(C)(O)C#N 446.1, H-H in [H][H] 435.4
Formed: C-H in CC(O)C#N 356.6, C-H in C#CC 558.1
ΔH = 881.5 - 914.7 = -33.2 kJ/mol